## Bond strengths (calculated, gas phase, 298.15 K, from a machine-learned potential, ±0.5 kcal/mol)

### ClC1CCCNCN1

| bond | radicals formed | bond dissociation enthalpy (kcal/mol) |
| --- | --- | --- |
| C-Cl | chlorine atom, [Cl] + [CH]1CCCNCN1 | 81.5 |
| C-H | ClC1CC[CH]NCN1 + hydrogen atom, [H] | 91.3 |
| C-H | ClC1CCCN[CH]N1 + hydrogen atom, [H] | 93.2 |
| C-H | Cl[C]1CCCNCN1 + hydrogen atom, [H] | 93.3 |
| C-H | ClC1[CH]CCNCN1 + hydrogen atom, [H] | 96.2 |
| N-H | ClC1CCC[N]CN1 + hydrogen atom, [H] | 96.2 |
| C-H | ClC1C[CH]CNCN1 + hydrogen atom, [H] | 97.5 |
| N-H | ClC1CCCNC[N]1 + hydrogen atom, [H] | 100.3 |

### N#Cc1ccc(CP(=O)(O)O)cc1

| bond | radicals formed | bond dissociation enthalpy (kcal/mol) |
| --- | --- | --- |
| C-P | [CH2]c1ccc(C#N)cc1 + O=[P](O)O | 79.8 |
| C-H | N#Cc1ccc([CH]P(=O)(O)O)cc1 + hydrogen atom, [H] | 90.9 |
| C-C | N#Cc1cc[c]cc1 + [CH2]P(=O)(O)O | 104.3 |
| C-H | N#Cc1c[c]c(CP(=O)(O)O)cc1 + hydrogen atom, [H] | 113.6 |
| C-H | N#Cc1[c]cc(CP(=O)(O)O)cc1 + hydrogen atom, [H] | 114.6 |
| O-H | N#Cc1ccc(CP([O])(=O)O)cc1 + hydrogen atom, [H] | 115.6 |
| O-P | N#Cc1ccc(C[P](=O)O)cc1 + hydroxyl radical, [OH] | 121.2 |
| C-C | [C]#N + O=P(O)(O)Cc1cc[c]cc1 | 133.9 |